# Isomers (computed, gas phase, 298.15 K, from a machine-learned potential, ±0.3 kcal/mol)

## C8H17N3S

{"isomer": "NN[C@H]1N[C@H]2CC[C@@H]2CC[C@@H]1S", "relative_enthalpy_kcal_per_mol": 2.7}
{"isomer": "NN[C@H]1N[C@H]2CC[C@@H]2CC[C@H]1S", "relative_enthalpy_kcal_per_mol": 1.4}
{"isomer": "NN[C@H]1N[C@H]2CC[C@H]2CC[C@H]1S", "relative_enthalpy_kcal_per_mol": 0.5}
{"isomer": "NN[C@H]1N[C@H]2CC[C@H]2CC[C@@H]1S", "relative_enthalpy_kcal_per_mol": 0.0}

## C5H10FNO

{"isomer": "C/N=C(\\CF)CCO", "relative_enthalpy_kcal_per_mol": 33.2}
{"isomer": "C/N=C(/CO)CCF", "relative_enthalpy_kcal_per_mol": 31.5}
{"isomer": "C/N=C(\\CCF)OC", "relative_enthalpy_kcal_per_mol": 31.0}
{"isomer": "CC(=O)NCCCF", "relative_enthalpy_kcal_per_mol": 3.5}
{"isomer": "NC(=O)CCCCF", "relative_enthalpy_kcal_per_mol": 0.0}